# Reaction enthalpies from bond strengths (computed, gas phase, 298.15 K, bond dissociation enthalpies in kJ/mol, machine-learned potential, ±2 kJ/mol)

N#CCOC=CCCl + F → N#CCF + OC=CCCl: ΔH 21.9 kJ/mol
  broken: C-O in N#CCOC=CCCl 216.9, F-H in F 570.3
  formed: C-F in N#CCF 412.9, O-H in OC=CCCl 352.4